# Reaction energies, calculated (gas phase, 298.15 K, from a machine-learned potential, ±3 kJ/mol)

reaction: type | reaction enthalpy (kJ/mol) | Gibbs energy of reaction (kJ/mol) | log10 K
- N=CC=CCC(=O)O + hydrogen bromide, Br = N=CCC(Br)CC(=O)O: addition of hydrogen bromide to the C=C bond | -58.7 | -18.9 | 3.3
- NC(=O)c1ccn[nH]1 + nitric acid, O[N+](=O)[O-] = NC(=O)c1[nH]ncc1[N+](=O)[O-] + water, O: nitration of the aromatic ring with nitric acid | -120.3 | -108.3 | 19.0
- CC(=O)Oc1ccc(S(C)(=O)=O)o1 + chlorine, ClCl = CS(=O)(=O)c1ccc(OC(=O)CCl)o1 + hydrogen chloride, Cl: chlorination of a saturated carbon | -90.8 | -87.2 | 15.3
- CN(C)c1ccc2nc(Br)[nH]c2c1 + chlorine, ClCl = CN(CCl)c1ccc2nc(Br)[nH]c2c1 + hydrogen chloride, Cl: chlorination of a saturated carbon | -140.2 | -138.4 | 24.3
- O=C(O)C1CCCC1Cc1ccccc1 + chlorine, ClCl = O=C(O)C1CCCC1Cc1ccc(Cl)cc1 + hydrogen chloride, Cl: chlorination of the aromatic ring | -123.9 | -121.1 | 21.2
- CSC1CCN(C)CC1 + hydrogen peroxide, OO = CN1CCC(S(C)=O)CC1 + water, O: oxidation of the sulfur atom with hydrogen peroxide | -219.3 | -212.6 | 37.3
- OCC1Nc2c[nH]cc21 + nitric acid, O[N+](=O)[O-] = O=[N+]([O-])c1[nH]cc2c1C(CO)N2 + water, O: nitration of the aromatic ring with nitric acid | -130.9 | -123.6 | 21.7
- cyclopentadiene, C1=CCC=C1 + chlorine, ClCl = ClC1C=CC=C1 + hydrogen chloride, Cl: chlorination of a saturated carbon | -109.1 | -109.5 | 19.2
- CC=NC(=O)CS + chlorine, ClCl = CC=NC(=O)C(S)Cl + hydrogen chloride, Cl: chlorination of a saturated carbon | -108.6 | -104.9 | 18.4
- O=CC1COC(F)C1 + chlorine, ClCl = O=CC1COC(F)(Cl)C1 + hydrogen chloride, Cl: chlorination of a saturated carbon | -122.2 | -120.2 | 21.0
- CN(C)CC(O)CC(=O)O + chlorine, ClCl = CN(C)CC(O)C(Cl)C(=O)O + hydrogen chloride, Cl: chlorination of a saturated carbon | -104.9 | -101.8 | 17.8
- N#Cc1cccc2ccc(N)cc12 + nitric acid, O[N+](=O)[O-] = N#Cc1cccc2ccc(N)c([N+](=O)[O-])c12 + water, O: nitration of the aromatic ring with nitric acid | -90.8 | -82.9 | 14.5